A relaxed molecule, calculated positions (Å). Atoms in no particular order

atom	x (Å)	y (Å)	z (Å)
C1	-1.220	1.552	1.612
H2	1.758	-0.928	1.262
C3	-1.069	-2.447	0.999
H4	-0.507	2.177	2.148
H5	0.452	-1.235	-3.200
H6	2.322	3.370	0.398
O7	-0.703	1.143	0.354
H8	0.688	-0.128	2.402
C9	0.320	-0.158	-3.228
H10	-2.471	-3.860	1.693
H11	-2.115	2.127	1.395
H12	-2.898	-3.079	0.171
C13	0.581	0.610	0.402
C14	-0.240	-1.594	1.198
C15	-2.071	-3.479	0.755
C16	0.750	-0.542	1.397
O17	1.533	1.560	0.799
H18	1.237	0.304	-3.586
H19	0.683	3.136	-0.258
C20	1.651	2.667	-0.084
H21	-0.520	0.114	-3.857
H22	-1.639	-4.314	0.206
H23	-1.490	0.689	2.222
C24	0.927	0.091	-1.009
O25	-0.008	0.333	-1.922
O26	1.971	-0.466	-1.233
H27	2.084	2.359	-1.038

SMILES: CC#CCC(OC)(OC)C(=O)OC